Enthalpies of isomers, calculated (gas phase, 298.15 K, ±0.2 kcal/mol)

**C8H10O3S**

isomer: ΔH relative to the lowest isomer listed (kcal/mol)
C=C/C=C(\OC(C)=O)C(=O)SC: 0.0
C=C/C=C(/OC(C)=O)C(=O)SC: 1.7

**C9H15BF2O2**

OB(O)[C@@H]1CC[C@@H]2[C@H]1CC[C@@H]2C(F)F: 0.0
OB(O)[C@@H]1CC[C@@H]2[C@H]1CC[C@H]2C(F)F: 1.8
OB(O)[C@@H]1CC[C@@H]2[C@@H]1CC[C@H]2C(F)F: 7.5

**C11H11N3S**

C#C[C@@]1(C#N)S[C@]1(C#N)[C@](C)(N)C(=C)C: 0.0
C#C[C@@]1(C#N)S[C@]1(C#N)[C@@](C)(N)C(=C)C: 0.6
C#C[C@@]1(C#N)S[C@@]1(C#N)[C@@](C)(N)C(=C)C: 2.1
C#C[C@@]1(C#N)S[C@@]1(C#N)[C@](C)(N)C(=C)C: 2.1